Conformers (computed, gas phase, atoms numbered as in the SMILES, hydrogens last, ±0.1 kcal/mol)

**CC(C)(C)[C@@H]1CC[C@@H]2CC[C@@H](OC(F)(F)F)N[C@H]2C1**

conformer,shape,ΔE (kcal/mol)
1,C1-C2-C5-C6 -69°; C10-C11-O12-C13 -142°; C11-O12-C13-F14 67°,0.00
2,C1-C2-C5-C6 53°; C10-C11-O12-C13 -173°; C11-O12-C13-F14 39°,0.92
3,C1-C2-C5-C6 54°; C10-C11-O12-C13 -141°; C11-O12-C13-F14 -58°,0.99
4,C1-C2-C5-C6 65°; C10-C11-O12-C13 -143°; C11-O12-C13-F14 65°,1.80

**CC(C)(C)[C@@H]1CC[C@H]2CC[C@@H](OC(F)(F)F)N[C@@H]2C1**

conformer,shape,ΔE (kcal/mol)
1,C1-C2-C5-C6 65°; C10-C11-O12-C13 -146°; C11-O12-C13-F14 -174°; C2 on C5 equatorial; C9 on C8 equatorial; N17 on C18 equatorial; C7 on C8 equatorial; O12 on C11 axial; C19 on C18 equatorial,0.00
2,C1-C2-C5-C6 -56°; C10-C11-O12-C13 -66°; C11-O12-C13-F14 -159°; C2 on C5 equatorial; C9 on C8 equatorial; N17 on C18 equatorial; C7 on C8 equatorial; O12 on C11 axial; C19 on C18 equatorial,1.57
3,C1-C2-C5-C6 64°; C10-C11-O12-C13 -140°; C11-O12-C13-F14 -176°; C2 on C5 equatorial; C9 on C8 equatorial; N17 on C18 equatorial; C7 on C8 equatorial; O12 on C11 axial; C19 on C18 equatorial,5.09

**O=C(O)CO[SiH2]F**

conformer,shape,ΔE (kcal/mol)
1,O1-C2-O3-H8 1°; O1-C2-C4-O5 12°; C2-C4-O5-Si6 -42°; C4-O5-Si6-F7 -146°,0.00
2,O1-C2-O3-H8 1°; O1-C2-C4-O5 7°; C2-C4-O5-Si6 -33°; C4-O5-Si6-F7 -42°,0.87
3,O1-C2-O3-H8 -180°; O1-C2-C4-O5 -179°; C2-C4-O5-Si6 169°; C4-O5-Si6-F7 68°; hydrogen bond O3-H···O5 1.95 Å,2.15
4,O1-C2-O3-H8 1°; O1-C2-C4-O5 179°; C2-C4-O5-Si6 99°; C4-O5-Si6-F7 -71°,2.95
5,O1-C2-O3-H8 180°; O1-C2-C4-O5 180°; C2-C4-O5-Si6 180°; C4-O5-Si6-F7 -180°; hydrogen bond O3-H···O5 1.94 Å,3.73